## Computed bond lengths and angles of C[S@@](=O)CSCc1ccc(C#N)cc1 (gas phase, atoms numbered as in the SMILES, hydrogens last)

bond: length (Å)
C1-S2: 1.789
S2=O3: 1.485
S2-C4: 1.821
C4-S5: 1.792
S5-C6: 1.825
C6-C7: 1.498
C7:C8: 1.395
C8:C9: 1.390
C9:C10: 1.394
C10-C11: 1.434
C11#N12: 1.158
C10:C13: 1.398
C13:C14: 1.385
C14:C7: 1.397

angle: value (degrees)
C1-S2-O3: 106.6
C1-S2-C4: 97.7
O3-S2-C4: 107.1
S2-C4-S5: 117.0
C4-S5-C6: 101.8
S5-C6-C7: 113.1
C6-C7-C8: 119.9
C6-C7-C14: 120.7
C8-C7-C14: 119.4
C7-C8-C9: 120.4
C8-C9-C10: 119.7
C9-C10-C11: 120.0
C9-C10-C13: 120.2
C11-C10-C13: 119.8